## Calculated conformers of CC(C)[C@@H]1CC[C@H](C(=O)Nc2ccccc2)CC1 (gas phase, atoms numbered as in the SMILES, hydrogens last, machine-learned potential, ±0.1 kcal/mol)

{"conformer": "1", "shape": "C1-C2-C4-C5 -55°; C6-C7-C8-O9 -66°; C7-C8-N10-C11 -178°; C8-N10-C11-C12 1°; C2 on C4 axial; C8 on C7 equatorial", "delta_e_kcal_per_mol": 0.00}
{"conformer": "2", "shape": "C1-C2-C4-C5 -57°; C6-C7-C8-O9 -68°; C7-C8-N10-C11 -3°; C8-N10-C11-C12 132°; C2 on C4 axial; C8 on C7 equatorial", "delta_e_kcal_per_mol": 2.84}
{"conformer": "3", "shape": "C1-C2-C4-C5 47°; C6-C7-C8-O9 -67°; C7-C8-N10-C11 -178°; C8-N10-C11-C12 -1°; C2 on C4 axial; C8 on C7 equatorial", "delta_e_kcal_per_mol": 3.37}
{"conformer": "4", "shape": "C1-C2-C4-C5 171°; C6-C7-C8-O9 -101°; C7-C8-N10-C11 -173°; C8-N10-C11-C12 174°", "delta_e_kcal_per_mol": 4.54}
{"conformer": "5", "shape": "C1-C2-C4-C5 -176°; C6-C7-C8-O9 -25°; C7-C8-N10-C11 173°; C8-N10-C11-C12 -170°", "delta_e_kcal_per_mol": 4.60}